Enthalpies of homolysis, computed (gas phase, 298.15 K, some bonds left out, machine-learned potential, ±2 kJ/mol)

**C#Cc1cc(N(C)C)on1**

bond,radicals formed,enthalpy of homolysis (kJ/mol)
C-C,[C]#C + CN(C)c1c[c]no1,589.2
C-H,C#Cc1[c]c(N(C)C)on1 + [H],511.0
C-N,C#Cc1c[c]on1 + C[N]C,444.2
C-H,C#Cc1cc(N([CH2])C)on1 + [H],387.4
C-N,C#Cc1cc([N]C)on1 + [CH3],289.2

**C#Cc1cc(N)no1**

bond,radicals formed,enthalpy of homolysis (kJ/mol)
C-C,[C]#C + Nc1c[c]on1,600.6
C-H,[C]#Cc1cc(N)no1 + [H],547.3
C-H,C#Cc1[c]c(N)no1 + [H],509.0
C-N,C#Cc1c[c]no1 + [NH2],461.1
N-H,C#Cc1cc([NH])no1 + [H],396.5